# Proton affinities, computed (isolated molecules, 298.15 K, ±0.02 eV)

## COc1ccc(CO)s1

| ion formed | atom | proton affinity (eV) |
| --- | --- | --- |
| C[OH+]c1ccc(CO)s1 | O | 7.969 |

## N#CCNCC1CC1

| ion formed | atom | proton affinity (eV) |
| --- | --- | --- |
| N#CC[NH2+]CC1CC1 | N | 9.169 |
| [NH+]#CCNCC1CC1 | N | 8.295 |

## NC(Br)C(=O)NCC(F)(F)F

| ion formed | atom | proton affinity (eV) |
| --- | --- | --- |
| [NH3+]C(Br)C(=O)NCC(F)(F)F | N | 8.921 |
| NC(Br)C(=[OH+])NCC(F)(F)F | O | 8.874 |

## CC(OB(O)O)c1nccnn1

| ion formed | atom | proton affinity (eV) |
| --- | --- | --- |
| CC(OB(O)O)c1nccn[nH+]1 | N | 9.617 |
| CC(OB(O)O)c1ncc[nH+]n1 | N | 9.066 |
| CC(OB(O)O)c1nncc[nH+]1 | N | 9.025 |
| CC([OH+]B(O)O)c1nccnn1 | O | 8.174 |

## O=C1CC(S)N1

| ion formed | atom | proton affinity (eV) |
| --- | --- | --- |
| [OH+]=C1CC(S)N1 | O | 8.788 |
| O=C1CC([SH2+])N1 | S | 7.844 |